Reaction enthalpies from bond strengths, computed (isolated molecules, 298.15 K, bond dissociation enthalpies in kcal/mol, ±0.6 kcal/mol)

O=NCCCc1ccccc1 + C (methane) → CCCc1ccccc1 + CN=O; broken C-C in O=NCCCc1ccccc1 60.9, C-H in C (methane) 104.7; formed C-C in CCCc1ccccc1 90.0, C-H in CN=O 71.5; ΔH 165.6 - 161.5 = 4.1 kcal/mol

NC(Cc1ccccc1)C(=O)NCC=O + CCl (chloromethane) → CC=O (acetaldehyde) + NC(Cc1ccccc1)C(=O)NCCl; broken C-C in NC(Cc1ccccc1)C(=O)NCC=O 75.6, C-Cl in CCl (chloromethane) 83.6; formed C-C in CC=O (acetaldehyde) 84.4, C-Cl in NC(Cc1ccccc1)C(=O)NCCl 78.1; ΔH 159.2 - 162.5 = -3.3 kcal/mol